Relaxed molecules: computed positions (Å); atoms in the order of the SMILES, hydrogens last

atom,x (Å),y (Å),z (Å)
C1,-1.45,-2.31,-0.81
C2,-1.74,-1.23,-1.54
C3,-0.78,-0.10,-1.75
C4,-1.30,1.20,-1.11
C5,-2.41,1.81,-1.92
C6,-3.64,2.00,-1.46
S7,0.01,2.46,-1.00
C8,1.08,1.77,0.20
C9,0.89,0.69,0.97
C10,1.92,0.21,1.94
C11,2.33,-1.23,1.70
C12,3.52,-1.72,2.48
O13,1.73,-1.95,0.92
H14,-0.48,-2.42,-0.34
H15,-2.17,-3.10,-0.67
H16,-2.72,-1.13,-1.99
H17,-0.63,0.09,-2.82
H18,0.19,-0.36,-1.33
H19,-1.66,1.01,-0.10
H20,-2.16,2.07,-2.94
H21,-4.41,2.43,-2.08
H22,-3.91,1.75,-0.44
H23,1.99,2.35,0.29
H24,0.00,0.09,0.89
H25,1.54,0.25,2.97
H26,2.81,0.84,1.93
H27,3.40,-1.48,3.54
H28,4.42,-1.21,2.13
H29,3.64,-2.79,2.35

Bonds of each atom but hydrogen, with their lengths:
C1: C2 1.34, H14 1.08, H15 1.08
C2: C1 1.34, C3 1.50, H16 1.08
C3: C2 1.50, C4 1.54, H17 1.10, H18 1.09
C4: C3 1.54, C5 1.50, S7 1.82, H19 1.09
C5: C4 1.50, C6 1.33, H20 1.08
C6: C5 1.33, H21 1.08, H22 1.08
S7: C4 1.82, C8 1.75
C8: S7 1.75, C9 1.34, H23 1.08
C9: C8 1.34, C10 1.49, H24 1.08
C10: C9 1.49, C11 1.52, H25 1.10, H26 1.09
C11: C10 1.52, C12 1.50, O13 1.22
C12: C11 1.50, H27 1.09, H28 1.09, H29 1.08
O13: C11 1.22

Double bonds: C1=C2, C5=C6, C8=C9, C11=O13

C4 [C@H]: H19, C5, S7 anticlockwise seen from C3
C8=C9 E: S7 and C10 on opposite sides

SMILES: C=CC[C@H](C=C)S/C=C/CC(C)=O


atom,x (Å),y (Å),z (Å)
C1,-1.90,-0.25,2.61
O2,-0.86,-0.90,1.91
C3,-0.24,-0.12,0.90
O4,0.27,1.08,1.41
C5,-1.25,0.25,-0.19
C6,-0.65,0.83,-1.44
C7,-0.58,0.06,-2.61
C8,0.00,0.58,-3.76
C9,0.51,1.87,-3.77
C10,0.45,2.64,-2.61
C11,-0.13,2.12,-1.45
C12,0.88,-1.00,0.33
S13,2.24,-1.40,1.47
C14,1.48,-2.72,2.42
O15,2.39,-0.24,2.40
H16,-1.61,0.76,2.90
H17,-2.08,-0.84,3.51
H18,-2.82,-0.21,2.03
H19,1.05,0.85,1.95
H20,-1.94,0.97,0.25
H21,-1.82,-0.65,-0.44
H22,-0.99,-0.94,-2.61
H23,0.04,-0.03,-4.66
H24,0.96,2.27,-4.66
H25,0.85,3.64,-2.61
H26,-0.17,2.72,-0.55
H27,1.36,-0.47,-0.49
H28,0.49,-1.95,-0.04
H29,0.57,-2.36,2.88
H30,1.29,-3.55,1.75
H31,2.22,-3.00,3.16

Bonds of each atom but hydrogen, with their lengths:
C1: O2 1.41, H16 1.09, H17 1.09, H18 1.09
O2: C1 1.41, C3 1.42
C3: O2 1.42, O4 1.40, C5 1.53, C12 1.53
O4: C3 1.40, H19 0.98
C5: C3 1.53, C6 1.50, H20 1.09, H21 1.09
C6: C5 1.50, C7 1.40, C11 1.39
C7: C6 1.40, C8 1.39, H22 1.08
C8: C7 1.39, C9 1.39, H23 1.09
C9: C8 1.39, C10 1.39, H24 1.07
C10: C9 1.39, C11 1.40, H25 1.08
C11: C6 1.39, C10 1.40, H26 1.08
C12: C3 1.53, S13 1.82, H27 1.09, H28 1.09
S13: C12 1.82, C14 1.80, O15 1.49
C14: S13 1.80, H29 1.08, H30 1.08, H31 1.08
O15: S13 1.49

Double bond: S13=O15
Aromatic bonds: C6:C7, C6:C11, C7:C8, C8:C9, C9:C10, C10:C11

SMILES: CO[C@](O)(Cc1ccccc1)C[S@](C)=O


atom,x (Å),y (Å),z (Å)
Si1,1.05,-1.74,-1.77
C2,0.02,-0.51,-0.81
C3,0.76,0.82,-0.62
C4,-0.08,1.82,0.17
C5,-0.50,1.25,1.52
C6,-1.25,-0.07,1.34
C7,-0.41,-1.07,0.56
H8,1.42,-1.19,-3.09
H9,2.29,-2.05,-1.03
H10,0.30,-3.00,-1.97
H11,-0.89,-0.31,-1.39
H12,1.04,1.24,-1.59
H13,1.69,0.63,-0.07
H14,0.47,2.75,0.31
H15,-0.98,2.07,-0.41
H16,-1.12,1.97,2.05
H17,0.39,1.08,2.13
H18,-1.52,-0.48,2.31
H19,-2.18,0.11,0.80
H20,0.48,-1.32,1.14
H21,-0.97,-2.01,0.43

Bonds of each atom but hydrogen, with their lengths:
Si1: C2 1.87, H8 1.48, H9 1.48, H10 1.48
C2: Si1 1.87, C3 1.53, C7 1.54, H11 1.10
C3: C2 1.53, C4 1.53, H12 1.09, H13 1.10
C4: C3 1.53, C5 1.52, H14 1.09, H15 1.10
C5: C4 1.52, C6 1.53, H16 1.09, H17 1.09
C6: C5 1.53, C7 1.52, H18 1.09, H19 1.09
C7: C2 1.54, C6 1.52, H20 1.09, H21 1.10

SMILES: [SiH3]C1CCCCC1


atom,x (Å),y (Å),z (Å)
C1,-0.42,1.94,1.69
N2,0.23,1.87,0.38
O3,0.70,2.97,-0.02
C4,0.32,0.75,-0.31
P5,-0.33,-0.86,0.20
C6,-1.20,-1.30,-1.36
C7,1.20,-1.85,-0.05
H8,-0.85,0.98,1.97
H9,0.34,2.25,2.40
H10,-1.18,2.71,1.62
H11,0.83,0.88,-1.26
H12,-2.10,-0.69,-1.46
H13,-0.57,-1.15,-2.23
H14,-1.50,-2.34,-1.31
H15,0.95,-2.91,0.03
H16,1.65,-1.66,-1.03
H17,1.92,-1.61,0.73

Bonds of each atom but hydrogen, with their lengths:
C1: N2 1.46, H8 1.09, H9 1.09, H10 1.08
N2: C1 1.46, O3 1.26, C4 1.32
O3: N2 1.26
C4: N2 1.32, P5 1.81, H11 1.09
P5: C4 1.81, C6 1.84, C7 1.84
C6: P5 1.84, H12 1.09, H13 1.08, H14 1.08
C7: P5 1.84, H15 1.09, H16 1.09, H17 1.09

Double bond: N2=C4

N2=C4 E: O3 and P5 on opposite sides

SMILES: C/[N+]([O-])=C\P(C)C


atom,x (Å),y (Å),z (Å)
O1,-1.96,-0.26,1.03
C2,-1.65,0.85,0.67
O3,-2.45,1.92,0.80
C4,-0.34,1.23,0.02
C5,0.54,0.04,-0.15
N6,1.46,-0.36,0.62
O7,1.56,0.46,1.75
O8,0.26,-0.63,-1.31
C9,0.85,-1.84,-1.56
F10,0.34,-2.27,-2.70
F11,2.17,-1.72,-1.72
F12,0.61,-2.73,-0.62
H13,-3.26,1.61,1.22
H14,0.15,1.97,0.65
H15,-0.55,1.68,-0.95
H16,2.27,0.04,2.24

Bonds of each atom but hydrogen, with their lengths:
O1: C2 1.21
C2: O1 1.21, O3 1.34, C4 1.51
O3: C2 1.34, H13 0.96
C4: C2 1.51, C5 1.49, H14 1.09, H15 1.09
C5: C4 1.49, N6 1.26, O8 1.37
N6: C5 1.26, O7 1.40
O7: N6 1.40, H16 0.96
O8: C5 1.37, C9 1.37
C9: O8 1.37, F10 1.32, F11 1.34, F12 1.32
F10: C9 1.32
F11: C9 1.34
F12: C9 1.32

Double bonds: O1=C2, C5=N6

C5=N6 E: O8 and O7 on opposite sides

SMILES: O=C(O)C/C(=N\O)OC(F)(F)F


atom,x (Å),y (Å),z (Å)
C1,-2.60,0.97,1.96
C2,-1.45,0.36,1.21
O3,-0.42,0.04,1.77
C4,-1.65,0.15,-0.28
C5,-0.46,-0.49,-0.95
C6,0.73,0.45,-1.07
Cl7,0.41,1.63,-2.40
C8,2.05,-0.25,-1.31
C9,2.46,-1.12,-0.13
O10,2.47,-0.43,1.09
H11,-2.31,1.17,2.99
H12,-2.94,1.88,1.48
H13,-3.44,0.27,1.96
H14,-2.56,-0.45,-0.40
H15,-1.88,1.12,-0.73
H16,-0.16,-1.36,-0.37
H17,-0.73,-0.85,-1.95
H18,0.81,1.07,-0.18
H19,2.82,0.51,-1.48
H20,1.99,-0.86,-2.22
H21,3.48,-1.48,-0.30
H22,1.82,-2.01,-0.07
H23,1.56,-0.34,1.40

Bonds of each atom but hydrogen, with their lengths:
C1: C2 1.50, H11 1.09, H12 1.08, H13 1.09
C2: C1 1.50, O3 1.22, C4 1.52
O3: C2 1.22
C4: C2 1.52, C5 1.51, H14 1.10, H15 1.09
C5: C4 1.51, C6 1.52, H16 1.09, H17 1.10
C6: C5 1.52, Cl7 1.81, C8 1.51, H18 1.09
Cl7: C6 1.81
C8: C6 1.51, C9 1.52, H19 1.10, H20 1.10
C9: C8 1.52, O10 1.40, H21 1.09, H22 1.10
O10: C9 1.40, H23 0.97

Double bond: C2=O3

C6 [C@H]: H18, Cl7, C8 anticlockwise seen from C5

SMILES: CC(=O)CC[C@H](Cl)CCO


atom,x (Å),y (Å),z (Å)
C1,0.03,-3.87,1.95
O2,0.36,-3.48,0.63
C3,0.28,-2.16,0.34
C4,0.61,-1.80,-0.96
C5,0.56,-0.48,-1.36
C6,0.16,0.51,-0.46
N7,0.12,1.88,-0.84
C8,0.71,2.89,0.03
O9,-0.22,3.47,0.90
C10,-0.73,2.38,-1.78
O11,-0.95,3.56,-1.94
O12,-1.33,1.42,-2.52
C13,-0.18,0.15,0.84
C14,-0.11,-1.18,1.25
H15,-1.00,-3.62,2.19
H16,0.16,-4.95,1.98
H17,0.70,-3.40,2.68
H18,0.92,-2.57,-1.65
H19,0.83,-0.20,-2.37
H20,1.46,2.39,0.63
H21,1.17,3.64,-0.60
H22,-0.79,4.03,0.36
H23,-1.91,1.90,-3.12
H24,-0.50,0.92,1.53
H25,-0.37,-1.43,2.27

Bonds of each atom but hydrogen, with their lengths:
C1: O2 1.42, H15 1.09, H16 1.09, H17 1.10
O2: C1 1.42, C3 1.35
C3: O2 1.35, C4 1.39, C14 1.39
C4: C3 1.39, C5 1.38, H18 1.08
C5: C4 1.38, C6 1.40, H19 1.08
C6: C5 1.40, N7 1.42, C13 1.39
N7: C6 1.42, C8 1.46, C10 1.36
C8: N7 1.46, O9 1.40, H20 1.08, H21 1.08
O9: C8 1.40, H22 0.96
C10: N7 1.36, O11 1.21, O12 1.35
O11: C10 1.21
O12: C10 1.35, H23 0.96
C13: C6 1.39, C14 1.39, H24 1.08
C14: C3 1.39, C13 1.39, H25 1.08

Double bond: C10=O11
Aromatic bonds: C3:C4, C3:C14, C4:C5, C5:C6, C6:C13, C13:C14

SMILES: COc1ccc(N(CO)C(=O)O)cc1


atom,x (Å),y (Å),z (Å)
C1,-1.86,-1.12,-0.82
Si2,-0.03,-0.76,-0.71
C3,0.95,-2.33,-0.87
C4,0.48,0.44,-2.06
C5,0.32,0.02,0.95
N6,1.49,0.93,1.16
C7,0.13,1.48,1.17
C8,-0.30,1.98,2.50
F9,-1.69,1.92,2.59
H10,-2.11,-1.58,-1.78
H11,-2.45,-0.21,-0.72
H12,-2.17,-1.80,-0.03
H13,2.02,-2.14,-0.81
H14,0.70,-3.03,-0.07
H15,0.76,-2.83,-1.82
H16,1.55,0.65,-2.03
H17,0.26,0.01,-3.03
H18,-0.05,1.39,-1.99
H19,0.14,-0.59,1.83
H20,1.92,1.13,0.27
H21,-0.17,2.09,0.32
H22,0.12,1.36,3.29
H23,-0.01,3.02,2.66

Bonds of each atom but hydrogen, with their lengths:
C1: Si2 1.87, H10 1.09, H11 1.09, H12 1.09
Si2: C1 1.87, C3 1.86, C4 1.88, C5 1.87
C3: Si2 1.86, H13 1.09, H14 1.09, H15 1.09
C4: Si2 1.88, H16 1.09, H17 1.08, H18 1.09
C5: Si2 1.87, N6 1.50, C7 1.49, H19 1.09
N6: C5 1.50, C7 1.47, H20 1.01
C7: C5 1.49, N6 1.47, C8 1.48, H21 1.09
C8: C7 1.48, F9 1.39, H22 1.09, H23 1.09
F9: C8 1.39

SMILES: C[Si](C)(C)[C@H]1N[C@@H]1CF